Calculated geometry and vibrations of O[C@@H]1C=C(c2cccs2)C1, C8H8OS (isolated molecules, Å, at the energy minimum)

18
C8H8OS
O 2.2373 0.8661 2.8116
C 1.4392 -0.1107 2.1862
C 1.7023 -0.4312 0.7329
C 0.4446 -0.1281 0.3506
C -0.3091 -0.2022 -0.8756
C -1.6205 0.1640 -1.0584
C -2.0697 -0.0318 -2.3897
C -1.0917 -0.5418 -3.1964
S 0.3725 -0.7897 -2.3457
C -0.0008 0.3038 1.7355
H 2.3367 1.5981 2.1979
H 1.4487 -0.9711 2.8529
H 2.5723 -0.8084 0.2135
H -2.2294 0.5585 -0.2589
H -3.0664 0.1940 -2.7344
H -1.1548 -0.7836 -4.2437
H -0.1850 1.3717 1.8474
H -0.8261 -0.2577 2.1744

Vibrational wavenumbers, cm⁻¹: 58, 75, 110, 180, 314, 327, 376, 414, 460, 509, 535, 592, 659, 714, 761, 778, 843, 855, 862, 897, 918, 953, 1001, 1025, 1066, 1089, 1102, 1124, 1202, 1214, 1250, 1268, 1285, 1325, 1381, 1429, 1468, 1482, 1549, 1662, 3053, 3093, 3112, 3200, 3212, 3228, 3254, 3820
Zero-point energy: 87.3 kcal/mol
Entropy at 298.15 K (vibrations below 60 cm^-1 counted as 60): 396.7 J/(mol K)
Rotational constants (GHz): 3.512, 0.611, 0.536